A relaxed molecule: computed positions (bohr); atoms in no particular order

27
C9H15O2P
H -0.750 -0.865 3.832
H -8.264 3.593 -3.362
C -7.213 2.390 -2.081
O -3.528 3.752 -4.380
C -4.457 2.539 -2.703
H 4.195 3.732 -1.648
H 1.997 -5.410 1.409
C 5.344 0.532 2.713
C 0.586 -4.627 2.661
H 7.062 2.185 -2.456
H 4.340 1.655 -4.287
H 4.719 -0.728 4.216
H 0.167 2.183 -2.932
C -0.255 -1.953 2.171
C -1.987 -4.122 1.575
H -7.515 2.977 -0.135
H 7.401 0.600 2.748
C -0.513 1.011 -1.411
C 5.015 1.984 -2.370
H -2.277 -4.550 -0.399
P 4.300 -0.737 -0.348
C 0.903 -0.436 0.093
H 4.592 2.420 3.056
H 0.708 -5.248 4.600
H -3.617 -4.398 2.769
O -3.106 1.074 -1.075
H -7.850 0.442 -2.252

SMILES: CC(=O)O/C=C(\C1CC1)P(C)C